# Electron affinities of radicals (calculated, gas phase, 298.15 K, ±0.5 kcal/mol)

radical	anion	electron affinity (kcal/mol)
COC(=O)[C](O)C(C)C	COC(=O)[C-](O)C(C)C	25.9
COC(=O)[C](O)F	COC(=O)[C-](O)F	27.9
COC(=O)C([O])C(C)C	COC(=O)C([O-])C(C)C	55.3
COC(=O)C([O])F	COC(=O)C([O-])F	75.3